# Calculated conformers (isolated molecules, atoms numbered as in the SMILES, hydrogens last, ±0.1 kcal/mol)

## CN(C)/C=C/[C@@H](C=O)c1ccc(C(F)(F)F)cc1

conformer: shape, relative energy (kcal/mol)
1: C1-N2-C4-C5 -148°; C4-C5-C6-C7 112°; C5-C6-C7-O8 -125°; C5-C6-C9-C10 8°; C11-C12-C13-F14 -159°, 0.00
2: C1-N2-C4-C5 9°; C4-C5-C6-C7 119°; C5-C6-C7-O8 -127°; C5-C6-C9-C10 13°; C11-C12-C13-F14 83°, 0.03
3: C1-N2-C4-C5 -9°; C4-C5-C6-C7 -146°; C5-C6-C7-O8 -1°; C5-C6-C9-C10 110°; C11-C12-C13-F14 151°, 0.17
4: C1-N2-C4-C5 -147°; C4-C5-C6-C7 105°; C5-C6-C7-O8 112°; C5-C6-C9-C10 113°; C11-C12-C13-F14 -36°, 0.26
5: C1-N2-C4-C5 -146°; C4-C5-C6-C7 122°; C5-C6-C7-O8 14°; C5-C6-C9-C10 110°; C11-C12-C13-F14 -140°, 0.70

## CN(C)/C=C\[C@@H](C=O)c1ccc(C(F)(F)F)cc1

1: C1-N2-C4-C5 73°; C4-C5-C6-C7 33°; C5-C6-C7-O8 -136°; C5-C6-C9-C10 144°; C11-C12-C13-F14 141°, 0.00
2: C1-N2-C4-C5 72°; C4-C5-C6-C7 33°; C5-C6-C7-O8 -136°; C5-C6-C9-C10 -40°; C11-C12-C13-F14 94°, 0.00
3: C1-N2-C4-C5 -159°; C4-C5-C6-C7 169°; C5-C6-C7-O8 -1°; C5-C6-C9-C10 161°; C11-C12-C13-F14 135°, 0.51
4: C1-N2-C4-C5 -6°; C4-C5-C6-C7 99°; C5-C6-C7-O8 -116°; C5-C6-C9-C10 19°; C11-C12-C13-F14 150°, 0.91
5: C1-N2-C4-C5 109°; C4-C5-C6-C7 -24°; C5-C6-C7-O8 -82°; C5-C6-C9-C10 119°; C11-C12-C13-F14 73°, 1.24

## CN(C)/C=C\[C@@H](Cl)C=O

1: C1-N2-C4-C5 -6°; C4-C5-C6-Cl7 146°; C5-C6-C8-O9 109°, 0.00
2: C1-N2-C4-C5 156°; C4-C5-C6-Cl7 88°; C5-C6-C8-O9 2°, 0.37
3: C1-N2-C4-C5 174°; C4-C5-C6-Cl7 106°; C5-C6-C8-O9 120°, 1.30
4: C1-N2-C4-C5 157°; C4-C5-C6-Cl7 -147°; C5-C6-C8-O9 132°, 1.65
5: C1-N2-C4-C5 82°; C4-C5-C6-Cl7 130°; C5-C6-C8-O9 23°, 1.97

## CN(C)/C=C/[C@@H]([SiH3])C=O

1: C1-N2-C4-C5 -144°; C4-C5-C6-Si7 96°; C5-C6-C8-O9 -18°, 0.00
2: C1-N2-C4-C5 8°; C4-C5-C6-Si7 119°; C5-C6-C8-O9 149°, 0.72
3: C1-N2-C4-C5 146°; C4-C5-C6-Si7 -79°; C5-C6-C8-O9 -22°, 0.77
4: C1-N2-C4-C5 -9°; C4-C5-C6-Si7 -83°; C5-C6-C8-O9 -130°, 1.24
5: C1-N2-C4-C5 9°; C4-C5-C6-Si7 -53°; C5-C6-C8-O9 150°, 1.44

## CN(C)/C=C\[C@@H]([SiH3])C=O

1: C1-N2-C4-C5 -152°; C4-C5-C6-Si7 149°; C5-C6-C8-O9 136°, 0.00
2: C1-N2-C4-C5 -11°; C4-C5-C6-Si7 155°; C5-C6-C8-O9 135°, 0.00
3: C1-N2-C4-C5 -127°; C4-C5-C6-Si7 -95°; C5-C6-C8-O9 -142°, 0.11
4: C1-N2-C4-C5 65°; C4-C5-C6-Si7 126°; C5-C6-C8-O9 140°, 0.15
5: C1-N2-C4-C5 18°; C4-C5-C6-Si7 147°; C5-C6-C8-O9 142°, 0.83

## COC(=O)[C@@H](C=O)/C=C/C(C)C

1: C1-O2-C3-O4 3°; O2-C3-C5-C6 83°; C3-C5-C6-O7 4°; C3-C5-C8-C9 136°; C8-C9-C10-C11 117°, 0.00
2: C1-O2-C3-O4 -1°; O2-C3-C5-C6 127°; C3-C5-C6-O7 -128°; C3-C5-C8-C9 128°; C8-C9-C10-C11 118°, 0.15
3: C1-O2-C3-O4 4°; O2-C3-C5-C6 83°; C3-C5-C6-O7 3°; C3-C5-C8-C9 136°; C8-C9-C10-C11 121°, 0.21
4: C1-O2-C3-O4 -1°; O2-C3-C5-C6 125°; C3-C5-C6-O7 -129°; C3-C5-C8-C9 129°; C8-C9-C10-C11 -2°, 0.35
5: C1-O2-C3-O4 -1°; O2-C3-C5-C6 122°; C3-C5-C6-O7 -128°; C3-C5-C8-C9 128°; C8-C9-C10-C11 0°, 0.36